Effects of one substituent, calculated (isolated molecules, 298.15 K, machine-learned potential, ±0.02 eV):

Addition of hydrogen cyanide to the carbonyl group with C#N

{"substituent": "amino", "molecule": "NCC(=O)COS(=O)(=O)O", "product": "N#CC(O)(CN)COS(=O)(=O)O", "reaction_enthalpy_ev": -0.528}
{"substituent": "aminomethyl", "molecule": "NCCC(=O)COS(=O)(=O)O", "product": "N#CC(O)(CCN)COS(=O)(=O)O", "reaction_enthalpy_ev": -0.462}
{"substituent": "methyl", "molecule": "CCC(=O)COS(=O)(=O)O", "product": "CCC(O)(C#N)COS(=O)(=O)O", "reaction_enthalpy_ev": -0.415}
{"substituent": "H", "molecule": "CC(=O)COS(=O)(=O)O", "product": "CC(O)(C#N)COS(=O)(=O)O", "reaction_enthalpy_ev": -0.378}
{"substituent": "trifluoromethyl", "molecule": "O=C(COS(=O)(=O)O)CC(F)(F)F", "product": "N#CC(O)(COS(=O)(=O)O)CC(F)(F)F", "reaction_enthalpy_ev": -0.377}
{"substituent": "carbamoyl", "molecule": "NC(=O)CC(=O)COS(=O)(=O)O", "product": "N#CC(O)(COS(=O)(=O)O)CC(N)=O", "reaction_enthalpy_ev": -0.362}

Bond dissociation enthalpy

{"substituent": "dimethylamino", "molecule": "COC(=O)c1nc(N(C)C)co1", "product": "COC(=O)c1nc(N(C)C)[c]o1 + [H]", "bond_dissociation_enthalpy_ev": 4.973}
{"substituent": "phenyl", "molecule": "COC(=O)c1nc(-c2ccccc2)co1", "product": "COC(=O)c1nc(-c2ccccc2)[c]o1 + [H]", "bond_dissociation_enthalpy_ev": 5.246}
{"substituent": "tert-butyl", "molecule": "COC(=O)c1nc(C(C)(C)C)co1", "product": "COC(=O)c1nc(C(C)(C)C)[c]o1 + [H]", "bond_dissociation_enthalpy_ev": 5.252}
{"substituent": "cyclopropyl", "molecule": "COC(=O)c1nc(C2CC2)co1", "product": "COC(=O)c1nc(C2CC2)[c]o1 + [H]", "bond_dissociation_enthalpy_ev": 5.252}
{"substituent": "ethyl", "molecule": "CCc1coc(C(=O)OC)n1", "product": "CCc1[c]oc(C(=O)OC)n1 + [H]", "bond_dissociation_enthalpy_ev": 5.262}
{"substituent": "methyl", "molecule": "COC(=O)c1nc(C)co1", "product": "COC(=O)c1nc(C)[c]o1 + [H]", "bond_dissociation_enthalpy_ev": 5.262}
{"substituent": "isopropyl", "molecule": "COC(=O)c1nc(C(C)C)co1", "product": "COC(=O)c1nc(C(C)C)[c]o1 + [H]", "bond_dissociation_enthalpy_ev": 5.263}
{"substituent": "vinyl", "molecule": "C=Cc1coc(C(=O)OC)n1", "product": "C=Cc1[c]oc(C(=O)OC)n1 + [H]", "bond_dissociation_enthalpy_ev": 5.263}
{"substituent": "aminomethyl", "molecule": "COC(=O)c1nc(CN)co1", "product": "COC(=O)c1nc(CN)[c]o1 + [H]", "bond_dissociation_enthalpy_ev": 5.266}
{"substituent": "H", "molecule": "COC(=O)c1ncco1", "product": "COC(=O)c1nc[c]o1 + [H]", "bond_dissociation_enthalpy_ev": 5.267}
{"substituent": "hydroxymethyl", "molecule": "COC(=O)c1nc(CO)co1", "product": "COC(=O)c1nc(CO)[c]o1 + [H]", "bond_dissociation_enthalpy_ev": 5.282}
{"substituent": "benzyl", "molecule": "COC(=O)c1nc(Cc2ccccc2)co1", "product": "COC(=O)c1nc(Cc2ccccc2)[c]o1 + [H]", "bond_dissociation_enthalpy_ev": 5.286}
{"substituent": "amino", "molecule": "COC(=O)c1nc(N)co1", "product": "COC(=O)c1nc(N)[c]o1 + [H]", "bond_dissociation_enthalpy_ev": 5.298}
{"substituent": "ethynyl", "molecule": "C#Cc1coc(C(=O)OC)n1", "product": "C#Cc1[c]oc(C(=O)OC)n1 + [H]", "bond_dissociation_enthalpy_ev": 5.299}
{"substituent": "methylthio", "molecule": "COC(=O)c1nc(SC)co1", "product": "COC(=O)c1nc(SC)[c]o1 + [H]", "bond_dissociation_enthalpy_ev": 5.305}
{"substituent": "formyl", "molecule": "COC(=O)c1nc(C=O)co1", "product": "COC(=O)c1nc(C=O)[c]o1 + [H]", "bond_dissociation_enthalpy_ev": 5.313}
{"substituent": "acetyl", "molecule": "COC(=O)c1nc(C(C)=O)co1", "product": "COC(=O)c1nc(C(C)=O)[c]o1 + [H]", "bond_dissociation_enthalpy_ev": 5.313}
{"substituent": "methoxycarbonyl", "molecule": "COC(=O)c1coc(C(=O)OC)n1", "product": "COC(=O)c1[c]oc(C(=O)OC)n1 + [H]", "bond_dissociation_enthalpy_ev": 5.324}
{"substituent": "methoxy", "molecule": "COC(=O)c1nc(OC)co1", "product": "COC(=O)c1nc(OC)[c]o1 + [H]", "bond_dissociation_enthalpy_ev": 5.327}
{"substituent": "cyano", "molecule": "COC(=O)c1nc(C#N)co1", "product": "COC(=O)c1nc(C#N)[c]o1 + [H]", "bond_dissociation_enthalpy_ev": 5.328}
{"substituent": "acetoxy", "molecule": "COC(=O)c1nc(OC(C)=O)co1", "product": "COC(=O)c1nc(OC(C)=O)[c]o1 + [H]", "bond_dissociation_enthalpy_ev": 5.329}
{"substituent": "trifluoromethyl", "molecule": "COC(=O)c1nc(C(F)(F)F)co1", "product": "COC(=O)c1nc(C(F)(F)F)[c]o1 + [H]", "bond_dissociation_enthalpy_ev": 5.332}
{"substituent": "carbamoyl", "molecule": "COC(=O)c1nc(C(N)=O)co1", "product": "COC(=O)c1nc(C(N)=O)[c]o1 + [H]", "bond_dissociation_enthalpy_ev": 5.339}
{"substituent": "bromo", "molecule": "COC(=O)c1nc(Br)co1", "product": "COC(=O)c1nc(Br)[c]o1 + [H]", "bond_dissociation_enthalpy_ev": 5.339}
{"substituent": "chloro", "molecule": "COC(=O)c1nc(Cl)co1", "product": "COC(=O)c1nc(Cl)[c]o1 + [H]", "bond_dissociation_enthalpy_ev": 5.341}
{"substituent": "carboxy", "molecule": "COC(=O)c1nc(C(=O)O)co1", "product": "COC(=O)c1nc(C(=O)O)[c]o1 + [H]", "bond_dissociation_enthalpy_ev": 5.346}
{"substituent": "hydroxy", "molecule": "COC(=O)c1nc(O)co1", "product": "COC(=O)c1nc(O)[c]o1 + [H]", "bond_dissociation_enthalpy_ev": 5.349}
{"substituent": "acetamido", "molecule": "COC(=O)c1nc(NC(C)=O)co1", "product": "COC(=O)c1nc(NC(C)=O)[c]o1 + [H]", "bond_dissociation_enthalpy_ev": 5.357}
{"substituent": "fluoro", "molecule": "COC(=O)c1nc(F)co1", "product": "COC(=O)c1nc(F)[c]o1 + [H]", "bond_dissociation_enthalpy_ev": 5.360}
{"substituent": "methylsulfonyl", "molecule": "COC(=O)c1nc(S(C)(=O)=O)co1", "product": "COC(=O)c1nc(S(C)(=O)=O)[c]o1 + [H]", "bond_dissociation_enthalpy_ev": 5.368}
{"substituent": "nitro", "molecule": "COC(=O)c1nc([N+](=O)[O-])co1", "product": "COC(=O)c1nc([N+](=O)[O-])[c]o1 + [H]", "bond_dissociation_enthalpy_ev": 5.378}

{"substituent": "trimethylsilyl", "molecule": "COP(=O)(OC)OC[Si](C)(C)C", "product": "CO[P](=O)OC + C[Si](C)(C)C[O]", "bond_dissociation_enthalpy_ev": 4.502}
{"substituent": "silyl", "molecule": "COP(=O)(OC)OC[SiH3]", "product": "CO[P](=O)OC + [O]C[SiH3]", "bond_dissociation_enthalpy_ev": 4.566}
{"substituent": "dimethylphosphino", "molecule": "COP(=O)(OC)OCP(C)C", "product": "CO[P](=O)OC + CP(C)C[O]", "bond_dissociation_enthalpy_ev": 4.578}
{"substituent": "bromo", "molecule": "COP(=O)(OC)OCBr", "product": "CO[P](=O)OC + [O]CBr", "bond_dissociation_enthalpy_ev": 4.745}
{"substituent": "chloro", "molecule": "COP(=O)(OC)OCCl", "product": "CO[P](=O)OC + [O]CCl", "bond_dissociation_enthalpy_ev": 4.755}
{"substituent": "acetoxy", "molecule": "COP(=O)(OC)OCOC(C)=O", "product": "CO[P](=O)OC + CC(=O)OC[O]", "bond_dissociation_enthalpy_ev": 4.784}
{"substituent": "methylthio", "molecule": "COP(=O)(OC)OCSC", "product": "CO[P](=O)OC + CSC[O]", "bond_dissociation_enthalpy_ev": 4.798}
{"substituent": "methoxy", "molecule": "COCOP(=O)(OC)OC", "product": "COC[O] + CO[P](=O)OC", "bond_dissociation_enthalpy_ev": 4.827}
{"substituent": "phenoxy", "molecule": "COP(=O)(OC)OCOc1ccccc1", "product": "CO[P](=O)OC + [O]COc1ccccc1", "bond_dissociation_enthalpy_ev": 4.850}
{"substituent": "ethynyl", "molecule": "C#CCOP(=O)(OC)OC", "product": "C#CC[O] + CO[P](=O)OC", "bond_dissociation_enthalpy_ev": 4.876}
{"substituent": "mercapto", "molecule": "COP(=O)(OC)OCS", "product": "CO[P](=O)OC + [O]CS", "bond_dissociation_enthalpy_ev": 4.881}
{"substituent": "nitro", "molecule": "COP(=O)(OC)OC[N+](=O)[O-]", "product": "CO[P](=O)OC + [O]C[N+](=O)[O-]", "bond_dissociation_enthalpy_ev": 4.885}
{"substituent": "H", "molecule": "COP(=O)(OC)OC (trimethyl phosphate)", "product": "C[O] + CO[P](=O)OC", "bond_dissociation_enthalpy_ev": 4.889}
{"substituent": "isopropenyl", "molecule": "C=C(C)COP(=O)(OC)OC", "product": "C=C(C)C[O] + CO[P](=O)OC", "bond_dissociation_enthalpy_ev": 4.893}
{"substituent": "tert-butyl", "molecule": "COP(=O)(OC)OCC(C)(C)C", "product": "CO[P](=O)OC + CC(C)(C)C[O]", "bond_dissociation_enthalpy_ev": 4.894}
{"substituent": "carbamoyl", "molecule": "COP(=O)(OC)OCC(N)=O", "product": "CO[P](=O)OC + NC(=O)C[O]", "bond_dissociation_enthalpy_ev": 4.897}
{"substituent": "cyano", "molecule": "COP(=O)(OC)OCC#N", "product": "CO[P](=O)OC + N#CC[O]", "bond_dissociation_enthalpy_ev": 4.897}
{"substituent": "isopropyl", "molecule": "COP(=O)(OC)OCC(C)C", "product": "CO[P](=O)OC + CC(C)C[O]", "bond_dissociation_enthalpy_ev": 4.904}
{"substituent": "ethyl", "molecule": "CCCOP(=O)(OC)OC", "product": "CCC[O] + CO[P](=O)OC", "bond_dissociation_enthalpy_ev": 4.906}
{"substituent": "methyl", "molecule": "CCOP(=O)(OC)OC", "product": "CC[O] + CO[P](=O)OC", "bond_dissociation_enthalpy_ev": 4.907}
{"substituent": "vinyl", "molecule": "C=CCOP(=O)(OC)OC", "product": "C=CC[O] + CO[P](=O)OC", "bond_dissociation_enthalpy_ev": 4.907}
{"substituent": "dihydroxyboryl", "molecule": "COP(=O)(OC)OCB(O)O", "product": "CO[P](=O)OC + [O]CB(O)O", "bond_dissociation_enthalpy_ev": 4.909}
{"substituent": "4-cyanophenyl", "molecule": "COP(=O)(OC)OCc1ccc(C#N)cc1", "product": "CO[P](=O)OC + N#Cc1ccc(C[O])cc1", "bond_dissociation_enthalpy_ev": 4.917}
{"substituent": "4-(trifluoromethyl)phenyl", "molecule": "COP(=O)(OC)OCc1ccc(C(F)(F)F)cc1", "product": "CO[P](=O)OC + [O]Cc1ccc(C(F)(F)F)cc1", "bond_dissociation_enthalpy_ev": 4.917}
{"substituent": "phenyl", "molecule": "COP(=O)(OC)OCc1ccccc1", "product": "CO[P](=O)OC + [O]Cc1ccccc1", "bond_dissociation_enthalpy_ev": 4.922}
{"substituent": "allyl", "molecule": "C=CCCOP(=O)(OC)OC", "product": "C=CCC[O] + CO[P](=O)OC", "bond_dissociation_enthalpy_ev": 4.923}
{"substituent": "dimethylamino", "molecule": "COP(=O)(OC)OCN(C)C", "product": "CO[P](=O)OC + CN(C)C[O]", "bond_dissociation_enthalpy_ev": 4.928}
{"substituent": "4-chlorophenyl", "molecule": "COP(=O)(OC)OCc1ccc(Cl)cc1", "product": "CO[P](=O)OC + [O]Cc1ccc(Cl)cc1", "bond_dissociation_enthalpy_ev": 4.928}
{"substituent": "cyclopropyl", "molecule": "COP(=O)(OC)OCC1CC1", "product": "CO[P](=O)OC + [O]CC1CC1", "bond_dissociation_enthalpy_ev": 4.929}
{"substituent": "difluoromethyl", "molecule": "COP(=O)(OC)OCC(F)F", "product": "CO[P](=O)OC + [O]CC(F)F", "bond_dissociation_enthalpy_ev": 4.929}
{"substituent": "carboxymethyl", "molecule": "COP(=O)(OC)OCCC(=O)O", "product": "CO[P](=O)OC + [O]CCC(=O)O", "bond_dissociation_enthalpy_ev": 4.937}
{"substituent": "amino", "molecule": "COP(=O)(OC)OCN", "product": "CO[P](=O)OC + NC[O]", "bond_dissociation_enthalpy_ev": 4.940}
{"substituent": "2-oxopropyl", "molecule": "COP(=O)(OC)OCCC(C)=O", "product": "CO[P](=O)OC + CC(=O)CC[O]", "bond_dissociation_enthalpy_ev": 4.950}
{"substituent": "4-aminophenyl", "molecule": "COP(=O)(OC)OCc1ccc(N)cc1", "product": "CO[P](=O)OC + Nc1ccc(C[O])cc1", "bond_dissociation_enthalpy_ev": 4.955}
{"substituent": "4-methoxyphenyl", "molecule": "COc1ccc(COP(=O)(OC)OC)cc1", "product": "COc1ccc(C[O])cc1 + CO[P](=O)OC", "bond_dissociation_enthalpy_ev": 4.956}
{"substituent": "carboxy", "molecule": "COP(=O)(OC)OCC(=O)O", "product": "CO[P](=O)OC + [O]CC(=O)O", "bond_dissociation_enthalpy_ev": 4.957}
{"substituent": "methylsulfonyl", "molecule": "COP(=O)(OC)OCS(C)(=O)=O", "product": "CO[P](=O)OC + CS(=O)(=O)C[O]", "bond_dissociation_enthalpy_ev": 4.961}
{"substituent": "methoxycarbonyl", "molecule": "COC(=O)COP(=O)(OC)OC", "product": "COC(=O)C[O] + CO[P](=O)OC", "bond_dissociation_enthalpy_ev": 4.983}
{"substituent": "hydroxymethyl", "molecule": "COP(=O)(OC)OCCO", "product": "CO[P](=O)OC + [O]CCO", "bond_dissociation_enthalpy_ev": 5.015}
{"substituent": "2-hydroxyethyl", "molecule": "COP(=O)(OC)OCCCO", "product": "CO[P](=O)OC + [O]CCCO", "bond_dissociation_enthalpy_ev": 5.058}